## Calculated geometry and vibrations (isolated molecules, Å, at the energy minimum)

### CCO[C@@H]1CC[C@@H](C(C)C)N[C@H]1CC(=O)c1nnco1, C14H23N3O3

43
CCO[C@@H]1CC[C@@H](C(C)C)N[C@H]1CC(=O)c1nnco1
C 0.441 -3.105 3.059
C 0.526 -1.645 2.688
O 0.121 -1.505 1.333
C 0.106 -0.157 0.885
C -1.258 0.478 1.101
C -1.322 1.866 0.470
C -0.936 1.787 -1.008
C -0.981 3.123 -1.756
C -0.011 4.164 -1.203
C -2.395 3.690 -1.797
N 0.376 1.162 -1.195
C 0.465 -0.164 -0.596
C 1.880 -0.694 -0.832
C 2.172 -2.021 -0.187
O 3.011 -2.190 0.669
C 1.413 -3.186 -0.717
N 0.626 -3.214 -1.741
N 0.168 -4.531 -1.841
C 0.727 -5.159 -0.865
O 1.533 -4.388 -0.108
H -0.576 -3.471 2.930
H 1.110 -3.692 2.434
H 0.731 -3.242 4.100
H 1.554 -1.281 2.793
H -0.120 -1.040 3.331
H 0.876 0.414 1.424
H -2.002 -0.174 0.636
H -1.486 0.522 2.167
H -2.325 2.278 0.587
H -0.633 2.539 0.989
H -1.655 1.122 -1.501
H -0.674 2.891 -2.779
H -0.042 5.063 -1.819
H 1.020 3.811 -1.202
H -0.277 4.456 -0.186
H -2.724 4.010 -0.807
H -2.438 4.560 -2.452
H -3.107 2.953 -2.169
H 1.087 1.754 -0.778
H -0.248 -0.812 -1.111
H 2.027 -0.784 -1.909
H 2.612 0.010 -0.433
H 0.626 -6.196 -0.605

Harmonic vibrations (cm^-1): 31, 42, 50, 55, 60, 72, 91, 119, 133, 163, 172, 201, 211, 230, 239, 250, 253, 261, 266, 314, 344, 374, 380, 397, 450, 482, 494, 504, 537, 555, 607, 645, 661, 679, 754, 779, 825, 838, 855, 869, 876, 908, 919, 930, 964, 966, 975, 980, 1000, 1011, 1018, 1054, 1060, 1076, 1102, 1110, 1136, 1142, 1148, 1153, 1170, 1175, 1191, 1193, 1199, 1218, 1230, 1266, 1277, 1290, 1313, 1315, 1330, 1342, 1346, 1366, 1373, 1382, 1394, 1397, 1403, 1406, 1412, 1413, 1425, 1446, 1468, 1484, 1492, 1495, 1496, 1501, 1508, 1509, 1517, 1523, 1527, 1550, 1574, 1760, 2963, 3000, 3002, 3025, 3030, 3032, 3034, 3039, 3041, 3049, 3049, 3057, 3080, 3086, 3105, 3107, 3109, 3111, 3111, 3128, 3140, 3298, 3485
Zero-point energy: 972.1 kJ/mol
Entropy at 298.15 K (vibrations below 60 cm^-1 counted as 60): 616.0 J/(mol K)
Rotational constants (GHz): 0.613, 0.190, 0.173

### CCO[C@@H]1CC[C@H](C(C)C)N[C@H]1CC(=O)c1nnco1, C14H23N3O3

43
CCO[C@@H]1CC[C@H](C(C)C)N[C@H]1CC(=O)c1nnco1
C -1.773 -2.591 -3.478
C -2.120 -2.086 -2.099
O -1.087 -1.215 -1.679
C -1.207 -0.785 -0.335
C -2.319 0.236 -0.145
C -2.284 0.799 1.272
C -0.916 1.392 1.597
C -0.603 2.696 0.835
C 0.803 3.188 1.162
C -1.623 3.781 1.170
N 0.068 0.319 1.417
C 0.148 -0.205 0.057
C 1.199 -1.299 -0.002
C 2.599 -0.803 0.202
O 2.912 0.355 0.368
C 3.659 -1.849 0.190
N 3.510 -3.121 0.014
N 4.788 -3.675 0.093
C 5.578 -2.679 0.310
O 4.949 -1.490 0.386
H -1.685 -1.758 -4.173
H -2.548 -3.265 -3.840
H -0.826 -3.127 -3.460
H -2.207 -2.918 -1.390
H -3.080 -1.563 -2.117
H -1.403 -1.654 0.312
H -3.289 -0.223 -0.339
H -2.184 1.029 -0.885
H -3.072 1.538 1.408
H -2.472 -0.008 1.983
H -0.895 1.643 2.663
H -0.652 2.504 -0.241
H 0.913 3.341 2.239
H 1.573 2.491 0.834
H 0.994 4.144 0.673
H -2.622 3.538 0.811
H -1.680 3.931 2.251
H -1.332 4.729 0.719
H 0.983 0.658 1.682
H 0.404 0.565 -0.686
H 0.995 -2.061 0.755
H 1.160 -1.806 -0.968
H 6.644 -2.697 0.434

Harmonic vibrations (cm^-1): 20, 38, 42, 44, 50, 54, 78, 98, 114, 153, 175, 191, 205, 212, 232, 247, 255, 293, 307, 324, 370, 395, 397, 426, 440, 454, 482, 510, 526, 553, 589, 660, 667, 713, 780, 800, 823, 825, 856, 874, 877, 910, 920, 934, 958, 965, 971, 979, 984, 1010, 1017, 1039, 1056, 1070, 1098, 1107, 1130, 1136, 1151, 1161, 1169, 1171, 1190, 1196, 1198, 1215, 1236, 1252, 1262, 1291, 1308, 1313, 1325, 1340, 1355, 1368, 1379, 1383, 1394, 1397, 1404, 1405, 1409, 1424, 1429, 1442, 1443, 1488, 1493, 1494, 1503, 1509, 1509, 1513, 1515, 1531, 1534, 1547, 1567, 1760, 2962, 2975, 2991, 3010, 3021, 3026, 3031, 3035, 3044, 3046, 3049, 3049, 3088, 3094, 3094, 3100, 3105, 3120, 3121, 3130, 3134, 3300, 3541
Zero-point energy: 971.8 kJ/mol
Entropy at 298.15 K (vibrations below 60 cm^-1 counted as 60): 622.4 J/(mol K)
Rotational constants (GHz): 0.412, 0.206, 0.147

### CN(C)c1ncnc2c(S[C@@H]3CCN[C@@H]3C(F)(F)Br)cccc12, C15H17BrF2N4S

40
CN(C)c1ncnc2c(S[C@@H]3CCN[C@@H]3C(F)(F)Br)cccc12
C 3.157 2.352 -2.099
N 1.822 2.532 -2.655
C 1.830 2.745 -4.092
C 0.755 1.853 -2.130
N -0.104 1.312 -2.977
C -1.105 0.578 -2.446
N -1.318 0.290 -1.187
C -0.499 0.913 -0.291
C -0.715 0.722 1.105
S -2.004 -0.312 1.715
C -1.695 -1.938 0.958
C -2.983 -2.750 1.148
C -2.815 -3.433 2.530
N -1.419 -3.218 2.960
C -0.724 -2.848 1.733
C 0.687 -2.392 2.039
F 1.393 -3.403 2.563
F 0.726 -1.392 2.930
Br 1.617 -1.823 0.426
C 0.015 1.460 2.011
C 0.957 2.411 1.581
C 1.226 2.561 0.244
C 0.539 1.776 -0.709
H 3.117 1.812 -1.160
H 3.647 3.313 -1.939
H 3.762 1.770 -2.799
H 2.582 3.502 -4.312
H 2.072 1.829 -4.637
H 0.857 3.091 -4.422
H -1.793 0.151 -3.165
H -1.438 -1.784 -0.086
H -3.046 -3.499 0.359
H -3.871 -2.124 1.084
H -3.491 -3.025 3.278
H -3.008 -4.502 2.455
H -1.397 -2.406 3.567
H -0.593 -3.750 1.125
H -0.156 1.307 3.067
H 1.475 3.017 2.311
H 1.939 3.303 -0.084

Harmonic vibrations (cm^-1): 18, 26, 50, 57, 65, 68, 87, 107, 128, 133, 159, 170, 196, 211, 219, 247, 260, 276, 282, 298, 310, 328, 339, 352, 377, 404, 440, 472, 521, 528, 539, 563, 616, 620, 634, 645, 699, 730, 773, 782, 784, 813, 824, 826, 844, 872, 874, 911, 940, 960, 985, 990, 995, 1001, 1027, 1030, 1080, 1083, 1090, 1116, 1133, 1139, 1153, 1165, 1178, 1180, 1184, 1229, 1235, 1247, 1261, 1265, 1266, 1276, 1312, 1314, 1330, 1359, 1363, 1379, 1401, 1413, 1446, 1453, 1477, 1490, 1491, 1494, 1498, 1504, 1513, 1519, 1522, 1559, 1592, 1608, 1640, 3018, 3022, 3026, 3061, 3070, 3082, 3103, 3110, 3128, 3137, 3163, 3166, 3176, 3190, 3203, 3217, 3501
Zero-point energy: 817.9 kJ/mol
Entropy at 298.15 K (vibrations below 60 cm^-1 counted as 60): 644.9 J/(mol K)
Rotational constants (GHz): 0.368, 0.148, 0.135

### C#CC/C(=C/C=C)C(=O)CC=C, C11H12O

24
C#CC/C(=C/C=C)C(=O)CC=C
C -0.472 2.102 -2.940
C -0.498 1.848 -1.763
C -0.512 1.502 -0.340
C 0.494 0.427 0.006
C 1.438 0.669 0.939
C 2.450 -0.239 1.446
C 3.319 0.152 2.388
C 0.369 -0.893 -0.683
O 1.325 -1.619 -0.870
C -1.025 -1.339 -1.098
C -1.873 -1.630 0.106
C -3.064 -1.079 0.339
H -0.447 2.335 -3.976
H -0.293 2.393 0.248
H -1.517 1.179 -0.062
H 1.435 1.653 1.399
H 2.494 -1.237 1.038
H 4.073 -0.519 2.771
H 3.296 1.158 2.788
H -1.500 -0.578 -1.719
H -0.888 -2.240 -1.695
H -1.468 -2.343 0.815
H -3.637 -1.331 1.219
H -3.500 -0.371 -0.355

Harmonic vibrations (cm^-1): 29, 51, 70, 91, 106, 127, 182, 196, 232, 262, 334, 343, 362, 388, 408, 479, 526, 590, 643, 649, 659, 688, 714, 806, 904, 922, 930, 940, 943, 961, 965, 996, 1025, 1031, 1091, 1124, 1178, 1218, 1244, 1273, 1296, 1318, 1326, 1331, 1382, 1456, 1461, 1472, 1486, 1630, 1677, 1687, 1740, 2176, 3046, 3059, 3094, 3116, 3129, 3140, 3145, 3155, 3219, 3236, 3246, 3462
Zero-point energy: 509.4 kJ/mol
Entropy at 298.15 K (vibrations below 60 cm^-1 counted as 60): 477.3 J/(mol K)
Rotational constants (GHz): 1.062, 0.663, 0.526

### O=Cc1cccc2ccc([N+](=O)[O-])cc12, C11H7NO3

22
O=Cc1cccc2ccc([N+](=O)[O-])cc12
O 2.335 2.031 1.187
C 2.639 0.908 0.855
C 1.736 -0.129 0.307
C 2.331 -1.333 0.003
C 1.592 -2.410 -0.524
C 0.249 -2.263 -0.740
C -0.408 -1.042 -0.442
C -1.798 -0.902 -0.671
C -2.444 0.271 -0.392
C -1.689 1.336 0.126
N -2.386 2.599 0.419
O -3.592 2.631 0.214
O -1.725 3.531 0.845
C -0.345 1.260 0.369
C 0.333 0.049 0.086
H 3.685 0.564 0.947
H 3.394 -1.447 0.175
H 2.087 -3.342 -0.755
H -0.336 -3.079 -1.143
H -2.347 -1.743 -1.074
H -3.501 0.400 -0.560
H 0.187 2.108 0.769

Harmonic vibrations (cm^-1): 38, 60, 113, 147, 157, 223, 247, 290, 330, 376, 414, 463, 488, 512, 539, 542, 628, 631, 661, 734, 750, 769, 805, 810, 858, 895, 923, 937, 968, 990, 1002, 1018, 1067, 1088, 1132, 1159, 1190, 1230, 1242, 1284, 1372, 1382, 1392, 1413, 1440, 1478, 1491, 1549, 1595, 1630, 1645, 1674, 1754, 2927, 3175, 3185, 3191, 3210, 3240, 3256
Zero-point energy: 416.9 kJ/mol
Entropy at 298.15 K (vibrations below 60 cm^-1 counted as 60): 446.0 J/(mol K)
Rotational constants (GHz): 1.043, 0.470, 0.324

### C=C(C)CC[C@@H](Br)CC, C8H15Br

24
C=C(C)CC[C@@H](Br)CC
C 0.356 -0.628 2.871
C 0.195 0.430 2.072
C 1.210 1.532 2.001
C -1.013 0.565 1.186
C -0.687 0.466 -0.306
C -0.020 -0.835 -0.709
Br -1.285 -2.326 -0.468
C 0.519 -0.848 -2.130
C -0.501 -0.532 -3.214
H -0.381 -1.418 2.906
H 1.227 -0.724 3.505
H 0.745 2.496 2.217
H 1.646 1.608 1.003
H 2.019 1.371 2.710
H -1.484 1.535 1.365
H -1.742 -0.203 1.442
H -0.005 1.274 -0.592
H -1.600 0.606 -0.884
H 0.774 -1.081 -0.008
H 0.976 -1.819 -2.321
H 1.326 -0.108 -2.160
H -0.900 0.476 -3.109
H -0.041 -0.604 -4.198
H -1.334 -1.233 -3.178

Harmonic vibrations (cm^-1): 29, 45, 93, 99, 150, 188, 201, 229, 303, 322, 372, 397, 428, 485, 567, 603, 724, 780, 789, 849, 913, 922, 941, 981, 1004, 1044, 1052, 1066, 1082, 1115, 1158, 1179, 1234, 1270, 1305, 1312, 1341, 1369, 1381, 1410, 1416, 1423, 1452, 1475, 1484, 1488, 1496, 1504, 1510, 1515, 1704, 3018, 3022, 3027, 3033, 3047, 3082, 3084, 3088, 3099, 3108, 3123, 3126, 3128, 3140, 3230
Zero-point energy: 559.6 kJ/mol
Entropy at 298.15 K (vibrations below 60 cm^-1 counted as 60): 446.8 J/(mol K)
Rotational constants (GHz): 1.509, 0.702, 0.543